Acidities (computed, gas phase, 298.15 K, ±0.5 kcal/mol)

ON=Cc1ccns1:

ion formed: atom, deprotonation enthalpy (kcal/mol)
[O-]N=Cc1ccns1: O, 338.8

ON=Cc1ccoc1:

[O-]N=Cc1ccoc1: O, 354.8